**Enthalpies of homolysis, computed (isolated molecules, 298.15 K, ±2 kJ/mol)**

**C=CN1CC(Cc2ccccc2)CC1=O**

| bond | radicals formed | enthalpy of homolysis (kJ/mol) |
| --- | --- | --- |
| C-H | [CH]=CN1CC(Cc2ccccc2)CC1=O + hydrogen atom, [H] | 473 |
| C-H | C=CN1CC(Cc2cc[c]cc2)CC1=O + hydrogen atom, [H] | 473 |
| C-H | C=CN1CC(Cc2c[c]ccc2)CC1=O + hydrogen atom, [H] | 471 |
| C-H | C=CN1CC(Cc2[c]cccc2)CC1=O + hydrogen atom, [H] | 470 |
| C-H | C=[C]N1CC(Cc2ccccc2)CC1=O + hydrogen atom, [H] | 468 |
| C-N | vinyl radical, [CH]=C + O=C1CC(Cc2ccccc2)C[N]1 | 464 |
| C-C | [CH2]C1CC(=O)N(C=C)C1 + phenyl radical, [c]1ccccc1 | 434 |
| C-H | C=CN1C[C](Cc2ccccc2)CC1=O + hydrogen atom, [H] | 404 |
| C-H | C=CN1CC(Cc2ccccc2)[CH]C1=O + hydrogen atom, [H] | 397 |
| C-H | C=CN1[CH]C(Cc2ccccc2)CC1=O + hydrogen atom, [H] | 393 |
| C-H | C=CN1CC([CH]c2ccccc2)CC1=O + hydrogen atom, [H] | 372 |
| C-C | C=CN1C[CH]CC1=O + benzyl radical, [CH2]c1ccccc1 | 319 |

**C=CN1CC(F)CC1=O**

| bond | radicals formed | enthalpy of homolysis (kJ/mol) |
| --- | --- | --- |
| C-H | [CH]=CN1CC(F)CC1=O + hydrogen atom, [H] | 472 |
| C-H | C=[C]N1CC(F)CC1=O + hydrogen atom, [H] | 469 |
| C-F | C=CN1C[CH]CC1=O + fluorine atom, [F] | 468 |
| C-N | vinyl radical, [CH]=C + O=C1CC(F)C[N]1 | 464 |
| C-H | C=CN1C[C](F)CC1=O + hydrogen atom, [H] | 419 |
| C-H | C=CN1CC(F)[CH]C1=O + hydrogen atom, [H] | 406 |
| C-H | C=CN1[CH]C(F)CC1=O + hydrogen atom, [H] | 390 |

**C=CN1CC(O)CC1=O**

| bond | radicals formed | enthalpy of homolysis (kJ/mol) |
| --- | --- | --- |
| C-H | [CH]=CN1CC(O)CC1=O + hydrogen atom, [H] | 472 |
| C-H | C=[C]N1CC(O)CC1=O + hydrogen atom, [H] | 469 |
| C-N | vinyl radical, [CH]=C + O=C1CC(O)C[N]1 | 463 |
| O-H | C=CN1CC([O])CC1=O + hydrogen atom, [H] | 445 |
| C-H | C=CN1CC(O)[CH]C1=O + hydrogen atom, [H] | 401 |
| C-H | C=CN1C[C](O)CC1=O + hydrogen atom, [H] | 397 |
| C-H | C=CN1[CH]C(O)CC1=O + hydrogen atom, [H] | 392 |
| C-O | C=CN1C[CH]CC1=O + hydroxyl radical, [OH] | 390 |

**C=CN1CC(S(C)(=O)=O)CC1=O**

| bond | radicals formed | enthalpy of homolysis (kJ/mol) |
| --- | --- | --- |
| C-H | [CH]=CN1CC(S(C)(=O)=O)CC1=O + hydrogen atom, [H] | 473 |
| C-H | C=[C]N1CC(S(C)(=O)=O)CC1=O + hydrogen atom, [H] | 470 |
| C-N | vinyl radical, [CH]=C + CS(=O)(=O)C1C[N]C(=O)C1 | 465 |
| C-H | [CH2]S(=O)(=O)C1CC(=O)N(C=C)C1 + hydrogen atom, [H] | 438 |
| C-H | C=CN1C[C](S(C)(=O)=O)CC1=O + hydrogen atom, [H] | 412 |
| C-H | C=CN1CC(S(C)(=O)=O)[CH]C1=O + hydrogen atom, [H] | 394 |
| C-H | C=CN1[CH]C(S(C)(=O)=O)CC1=O + hydrogen atom, [H] | 386 |
| C-S | C=CN1CC([S](=O)=O)CC1=O + methyl radical, [CH3] | 305 |
| C-S | C=CN1C[CH]CC1=O + C[S](=O)=O | 290 |

**C=CN1CC(SC)CC1=O**

| bond | radicals formed | enthalpy of homolysis (kJ/mol) |
| --- | --- | --- |
| C-H | [CH]=CN1CC(SC)CC1=O + hydrogen atom, [H] | 472 |
| C-H | C=[C]N1CC(SC)CC1=O + hydrogen atom, [H] | 469 |
| C-N | vinyl radical, [CH]=C + CSC1C[N]C(=O)C1 | 461 |
| C-H | [CH2]SC1CC(=O)N(C=C)C1 + hydrogen atom, [H] | 394 |
| C-H | C=CN1CC(SC)[CH]C1=O + hydrogen atom, [H] | 390 |
| C-H | C=CN1[CH]C(SC)CC1=O + hydrogen atom, [H] | 385 |
| C-H | C=CN1C[C](SC)CC1=O + hydrogen atom, [H] | 383 |
| C-S | C=CN1CC([S])CC1=O + methyl radical, [CH3] | 313 |
| C-S | C=CN1C[CH]CC1=O + C[S] | 295 |

**C=CN1CC(c2ccccc2)CC1=O**

| bond | radicals formed | enthalpy of homolysis (kJ/mol) |
| --- | --- | --- |
| C-H | C=CN1CC(c2cc[c]cc2)CC1=O + hydrogen atom, [H] | 473 |
| C-H | [CH]=CN1CC(c2ccccc2)CC1=O + hydrogen atom, [H] | 472 |
| C-H | C=CN1CC(c2c[c]ccc2)CC1=O + hydrogen atom, [H] | 472 |
| C-H | C=CN1CC(c2[c]cccc2)CC1=O + hydrogen atom, [H] | 469 |
| C-H | C=[C]N1CC(c2ccccc2)CC1=O + hydrogen atom, [H] | 467 |
| C-N | vinyl radical, [CH]=C + O=C1CC(c2ccccc2)C[N]1 | 462 |
| C-C | C=CN1C[CH]CC1=O + phenyl radical, [c]1ccccc1 | 420 |
| C-H | C=CN1CC(c2ccccc2)[CH]C1=O + hydrogen atom, [H] | 395 |
| C-H | C=CN1[CH]C(c2ccccc2)CC1=O + hydrogen atom, [H] | 392 |
| C-H | C=CN1C[C](c2ccccc2)CC1=O + hydrogen atom, [H] | 354 |

**CC(=O)C1CC(=O)N(C#N)C1**

| bond | radicals formed | enthalpy of homolysis (kJ/mol) |
| --- | --- | --- |
| C-N | CC(=O)C1C[N]C(=O)C1 + [C]#N | 483 |
| C-H | [CH2]C(=O)C1CC(=O)N(C#N)C1 + hydrogen atom, [H] | 402 |
| C-H | CC(=O)C1[CH]N(C#N)C(=O)C1 + hydrogen atom, [H] | 399 |
| C-H | CC(=O)C1[CH]C(=O)N(C#N)C1 + hydrogen atom, [H] | 396 |
| C-H | CC(=O)[C]1CC(=O)N(C#N)C1 + hydrogen atom, [H] | 372 |
| C-C | methyl radical, [CH3] + N#CN1CC([C]=O)CC1=O | 361 |
| C-C | acetyl radical, C[C]=O + N#CN1C[CH]CC1=O | 335 |

**CC(=O)C1CC(=O)N(C(=O)O)C1**

| bond | radicals formed | enthalpy of homolysis (kJ/mol) |
| --- | --- | --- |
| O-H | CC(=O)C1CC(=O)N(C([O])=O)C1 + hydrogen atom, [H] | 484 |
| C-O | CC(=O)C1CC(=O)N([C]=O)C1 + hydroxyl radical, [OH] | 478 |
| C-N | CC(=O)C1C[N]C(=O)C1 + O=[C]O | 445 |
| C-H | [CH2]C(=O)C1CC(=O)N(C(=O)O)C1 + hydrogen atom, [H] | 403 |
| C-H | CC(=O)C1[CH]C(=O)N(C(=O)O)C1 + hydrogen atom, [H] | 399 |
| C-H | CC(=O)C1[CH]N(C(=O)O)C(=O)C1 + hydrogen atom, [H] | 396 |
| C-H | CC(=O)[C]1CC(=O)N(C(=O)O)C1 + hydrogen atom, [H] | 373 |
| C-C | methyl radical, [CH3] + O=[C]C1CC(=O)N(C(=O)O)C1 | 361 |
| C-C | acetyl radical, C[C]=O + O=C(O)N1C[CH]CC1=O | 336 |